**Conformers, computed (isolated molecules, atoms numbered as in the SMILES, hydrogens last, ±0.1 kcal/mol)**

**N#Cc1oc(NO)nc1/C(=N/c1nn[nH]n1)[N+](=O)[O-]**

{"conformer": "1", "shape": "O4-C5-N6-O7 45°; C5-N6-O7-H21 -117°; N8-C9-C10-N11 -171°; C10-N11-C12-N13 -156°; C9-C10-N17-O18 -105°", "delta_e_kcal_per_mol": 0.00}
{"conformer": "2", "shape": "O4-C5-N6-O7 -154°; C5-N6-O7-H21 -106°; N8-C9-C10-N11 170°; C10-N11-C12-N13 -19°; C9-C10-N17-O18 102°", "delta_e_kcal_per_mol": 0.64}
{"conformer": "3", "shape": "O4-C5-N6-O7 -154°; C5-N6-O7-H21 -105°; N8-C9-C10-N11 -169°; C10-N11-C12-N13 -156°; C9-C10-N17-O18 73°", "delta_e_kcal_per_mol": 1.04}
{"conformer": "4", "shape": "O4-C5-N6-O7 46°; C5-N6-O7-H21 -118°; N8-C9-C10-N11 -7°; C10-N11-C12-N13 152°; C9-C10-N17-O18 -71°", "delta_e_kcal_per_mol": 1.96}

**C=CO[C@H](/C=C/C(=O)O)c1ccc(N)cc1**

{"conformer": "1", "shape": "C1-C2-O3-C4 -3°; C2-O3-C4-C5 -165°; O3-C4-C5-C6 -3°; C5-C6-C7-O8 -1°; C6-C7-O9-H23 180°", "delta_e_kcal_per_mol": 0.00}
{"conformer": "2", "shape": "C1-C2-O3-C4 -3°; C2-O3-C4-C5 -165°; O3-C4-C5-C6 -3°; C5-C6-C7-O8 179°; C6-C7-O9-H23 -180°", "delta_e_kcal_per_mol": 0.34}
{"conformer": "3", "shape": "C1-C2-O3-C4 -3°; C2-O3-C4-C5 -162°; O3-C4-C5-C6 -135°; C5-C6-C7-O8 180°; C6-C7-O9-H23 -180°", "delta_e_kcal_per_mol": 0.67}
{"conformer": "4", "shape": "C1-C2-O3-C4 6°; C2-O3-C4-C5 -81°; O3-C4-C5-C6 -7°; C5-C6-C7-O8 0°; C6-C7-O9-H23 -180°", "delta_e_kcal_per_mol": 0.73}
{"conformer": "5", "shape": "C1-C2-O3-C4 6°; C2-O3-C4-C5 -81°; O3-C4-C5-C6 -8°; C5-C6-C7-O8 179°; C6-C7-O9-H23 180°", "delta_e_kcal_per_mol": 1.06}

**C=CO[C@H](/C=C\C(=O)O)c1ccc(N)cc1**

{"conformer": "1", "shape": "C1-C2-O3-C4 -4°; C2-O3-C4-C5 -166°; O3-C4-C5-C6 141°; C5-C6-C7-O8 10°; C6-C7-O9-H23 -180°", "delta_e_kcal_per_mol": 0.00}
{"conformer": "2", "shape": "C1-C2-O3-C4 -1°; C2-O3-C4-C5 -77°; O3-C4-C5-C6 143°; C5-C6-C7-O8 5°; C6-C7-O9-H23 180°", "delta_e_kcal_per_mol": 0.23}
{"conformer": "3", "shape": "C1-C2-O3-C4 178°; C2-O3-C4-C5 -172°; O3-C4-C5-C6 142°; C5-C6-C7-O8 8°; C6-C7-O9-H23 180°", "delta_e_kcal_per_mol": 1.15}
{"conformer": "4", "shape": "C1-C2-O3-C4 -4°; C2-O3-C4-C5 -166°; O3-C4-C5-C6 138°; C5-C6-C7-O8 -175°; C6-C7-O9-H23 -179°", "delta_e_kcal_per_mol": 2.07}